Effects of one substituent, computed (isolated molecules, 298.15 K, machine-learned potential, ±2 kJ/mol)

Bond dissociation enthalpy

substituent: molecule; product; bond dissociation enthalpy (kJ/mol)
tert-butyl: CCc1cncc(C(C)(C)C)c1; CCc1[c]c(C(C)(C)C)cnc1 + [H]; 462
dimethylamino: CCc1cncc(N(C)C)c1; CCc1[c]c(N(C)C)cnc1 + [H]; 463
carbamoyl: CCc1cncc(C(N)=O)c1; CCc1[c]c(C(N)=O)cnc1 + [H]; 464
isopropyl: CCc1cncc(C(C)C)c1; CCc1[c]c(C(C)C)cnc1 + [H]; 465
cyclopropyl: CCc1cncc(C2CC2)c1; CCc1[c]c(C2CC2)cnc1 + [H]; 465
vinyl: C=Cc1cncc(CC)c1; C=Cc1[c]c(CC)cnc1 + [H]; 466
methylthio: CCc1cncc(SC)c1; CCc1[c]c(SC)cnc1 + [H]; 466
ethyl: CCc1cncc(CC)c1; CCc1[c]c(CC)cnc1 + [H]; 467
methyl: CCc1cncc(C)c1; CCc1[c]c(C)cnc1 + [H]; 467
acetyl: CCc1cncc(C(C)=O)c1; CCc1[c]c(C(C)=O)cnc1 + [H]; 467
H: CCc1cccnc1; CCc1[c]ccnc1 + [H]; 467
aminomethyl: CCc1cncc(CN)c1; CCc1[c]c(CN)cnc1 + [H]; 468
phenyl: CCc1cncc(-c2ccccc2)c1; CCc1[c]c(-c2ccccc2)cnc1 + [H]; 468
methoxy: CCc1cncc(OC)c1; CCc1[c]c(OC)cnc1 + [H]; 468
benzyl: CCc1cncc(Cc2ccccc2)c1; CCc1[c]c(Cc2ccccc2)cnc1 + [H]; 468
mercapto: CCc1cncc(S)c1; CCc1[c]c(S)cnc1 + [H]; 470
acetoxy: CCc1cncc(OC(C)=O)c1; CCc1[c]c(OC(C)=O)cnc1 + [H]; 470
amino: CCc1cncc(N)c1; CCc1[c]c(N)cnc1 + [H]; 470
hydroxymethyl: CCc1cncc(CO)c1; CCc1[c]c(CO)cnc1 + [H]; 470
acetamido: CCc1cncc(NC(C)=O)c1; CCc1[c]c(NC(C)=O)cnc1 + [H]; 471
hydroxy: CCc1cncc(O)c1; CCc1[c]c(O)cnc1 + [H]; 473
ethynyl: C#Cc1cncc(CC)c1; C#Cc1[c]c(CC)cnc1 + [H]; 473
bromo: CCc1cncc(Br)c1; CCc1[c]c(Br)cnc1 + [H]; 473
trifluoromethyl: CCc1cncc(C(F)(F)F)c1; CCc1[c]c(C(F)(F)F)cnc1 + [H]; 473
methoxycarbonyl: CCc1cncc(C(=O)OC)c1; CCc1[c]c(C(=O)OC)cnc1 + [H]; 474
formyl: CCc1cncc(C=O)c1; CCc1[c]c(C=O)cnc1 + [H]; 474
carboxy: CCc1cncc(C(=O)O)c1; CCc1[c]c(C(=O)O)cnc1 + [H]; 474
methylsulfonyl: CCc1cncc(S(C)(=O)=O)c1; CCc1[c]c(S(C)(=O)=O)cnc1 + [H]; 475
cyano: CCc1cncc(C#N)c1; CCc1[c]c(C#N)cnc1 + [H]; 475
chloro: CCc1cncc(Cl)c1; CCc1[c]c(Cl)cnc1 + [H]; 476
fluoro: CCc1cncc(F)c1; CCc1[c]c(F)cnc1 + [H]; 479
nitro: CCc1cncc([N+](=O)[O-])c1; CCc1[c]c([N+](=O)[O-])cnc1 + [H]; 481

substituent: molecule; product; bond dissociation enthalpy (kJ/mol)
acetoxy: CC(=O)OCc1cccc(OS(=O)(=O)O)c1; CC(=O)OCc1[c]c(OS(=O)(=O)O)ccc1 + [H]; 454
hydroxymethyl: O=S(=O)(O)Oc1cccc(CCO)c1; O=S(=O)(O)Oc1[c]c(CCO)ccc1 + [H]; 464
methylsulfonyl: CS(=O)(=O)Cc1cccc(OS(=O)(=O)O)c1; CS(=O)(=O)Cc1[c]c(OS(=O)(=O)O)ccc1 + [H]; 470
cyclopropyl: O=S(=O)(O)Oc1cccc(CC2CC2)c1; O=S(=O)(O)Oc1[c]c(CC2CC2)ccc1 + [H]; 474
tert-butyl: CC(C)(C)Cc1cccc(OS(=O)(=O)O)c1; CC(C)(C)Cc1[c]c(OS(=O)(=O)O)ccc1 + [H]; 482
H: Cc1cccc(OS(=O)(=O)O)c1; Cc1[c]c(OS(=O)(=O)O)ccc1 + [H]; 482
mercapto: O=S(=O)(O)Oc1cccc(CS)c1; O=S(=O)(O)Oc1[c]c(CS)ccc1 + [H]; 484

Oxidation of the sulfur atom with hydrogen peroxide with OO

substituent: molecule; product; reaction enthalpy (kJ/mol)
2-hydroxyethyl: CS(=O)(=O)CSCCCO; CS(=O)(=O)CS(=O)CCCO + O; -211
mercapto: CS(=O)(=O)CSCS; CS(=O)(=O)CS(=O)CS + O; -208
ethynyl: C#CCSCS(C)(=O)=O; C#CCS(=O)CS(C)(=O)=O + O; -207
methyl: CCSCS(C)(=O)=O; CCS(=O)CS(C)(=O)=O + O; -207
H: CSCS(C)(=O)=O; CS(=O)CS(C)(=O)=O + O; -207
ethyl: CCCSCS(C)(=O)=O; CCCS(=O)CS(C)(=O)=O + O; -205
acetyl: CC(=O)CSCS(C)(=O)=O; CC(=O)CS(=O)CS(C)(=O)=O + O; -205
amino: CS(=O)(=O)CSCN; CS(=O)(=O)CS(=O)CN + O; -205
isopropyl: CC(C)CSCS(C)(=O)=O; CC(C)CS(=O)CS(C)(=O)=O + O; -204
benzyl: CS(=O)(=O)CSCCc1ccccc1; CS(=O)(=O)CS(=O)CCc1ccccc1 + O; -204
carbamoyl: CS(=O)(=O)CSCC(N)=O; CS(=O)(=O)CS(=O)CC(N)=O + O; -204
tert-butyl: CC(C)(C)CSCS(C)(=O)=O; CC(C)(C)CS(=O)CS(C)(=O)=O + O; -202
hydroxymethyl: CS(=O)(=O)CSCCO; CS(=O)(=O)CS(=O)CCO + O; -202
formyl: CS(=O)(=O)CSCC=O; CS(=O)(=O)CS(=O)CC=O + O; -202
cyano: CS(=O)(=O)CSCC#N; CS(=O)(=O)CS(=O)CC#N + O; -202
phenyl: CS(=O)(=O)CSCc1ccccc1; CS(=O)(=O)CS(=O)Cc1ccccc1 + O; -201
aminomethyl: CS(=O)(=O)CSCCN; CS(=O)(=O)CS(=O)CCN + O; -201
bromo: CS(=O)(=O)CSCBr; CS(=O)(=O)CS(=O)CBr + O; -200
chloro: CS(=O)(=O)CSCCl; CS(=O)(=O)CS(=O)CCl + O; -199
acetamido: CC(=O)NCSCS(C)(=O)=O; CC(=O)NCS(=O)CS(C)(=O)=O + O; -198
cyclopropyl: CS(=O)(=O)CSCC1CC1; CS(=O)(=O)CS(=O)CC1CC1 + O; -198
vinyl: C=CCSCS(C)(=O)=O; C=CCS(=O)CS(C)(=O)=O + O; -198
methoxy: COCSCS(C)(=O)=O; COCS(=O)CS(C)(=O)=O + O; -198
dimethylamino: CN(C)CSCS(C)(=O)=O; CN(C)CS(=O)CS(C)(=O)=O + O; -196
carboxy: CS(=O)(=O)CSCC(=O)O; CS(=O)(=O)CS(=O)CC(=O)O + O; -195
acetoxy: CC(=O)OCSCS(C)(=O)=O; CC(=O)OCS(=O)CS(C)(=O)=O + O; -195
methoxycarbonyl: COC(=O)CSCS(C)(=O)=O; COC(=O)CS(=O)CS(C)(=O)=O + O; -195
hydroxy: CS(=O)(=O)CSCO; CS(=O)(=O)CS(=O)CO + O; -193
methylsulfonyl: CS(=O)(=O)CSCS(C)(=O)=O; CS(=O)(=O)CS(=O)CS(C)(=O)=O + O; -193
trifluoromethyl: CS(=O)(=O)CSCC(F)(F)F; CS(=O)(=O)CS(=O)CC(F)(F)F + O; -192
nitro: CS(=O)(=O)CSC[N+](=O)[O-]; CS(=O)(=O)CS(=O)C[N+](=O)[O-] + O; -189
fluoro: CS(=O)(=O)CSCF; CS(=O)(=O)CS(=O)CF + O; -188